# Conformers (computed, isolated molecules, atoms numbered as in the SMILES, hydrogens last, from a machine-learned potential, ±0.004 eV)

## O=C(O)[P@H]C[N+](=O)[O-]

conformer	shape	ΔE (eV)
1	O1-C2-O3-H9 -1°; O1-C2-P4-C5 -31°; C2-P4-C5-N6 175°; P4-C5-N6-O7 -146°	0.000
2	O1-C2-O3-H9 -3°; O1-C2-P4-C5 133°; C2-P4-C5-N6 -61°; P4-C5-N6-O7 93°	0.005
3	O1-C2-O3-H9 1°; O1-C2-P4-C5 149°; C2-P4-C5-N6 -180°; P4-C5-N6-O7 -149°	0.046
4	O1-C2-O3-H9 2°; O1-C2-P4-C5 157°; C2-P4-C5-N6 85°; P4-C5-N6-O7 6°	0.062

## CO/C=C/N(C)C[C@H]1CO1

conformer	shape	ΔE (eV)
1	C1-O2-C3-C4 4°; C3-C4-N5-C6 4°; C4-N5-C7-C8 -73°; N5-C7-C8-C9 -153°	0.000
2	C1-O2-C3-C4 -141°; C3-C4-N5-C6 3°; C4-N5-C7-C8 -73°; N5-C7-C8-C9 -152°	0.039
3	C1-O2-C3-C4 4°; C3-C4-N5-C6 4°; C4-N5-C7-C8 -69°; N5-C7-C8-C9 95°	0.047
4	C1-O2-C3-C4 -4°; C3-C4-N5-C6 -144°; C4-N5-C7-C8 -73°; N5-C7-C8-C9 -153°	0.054
5	C1-O2-C3-C4 -137°; C3-C4-N5-C6 3°; C4-N5-C7-C8 -71°; N5-C7-C8-C9 93°	0.087

## CO/C=C\N(C)C[C@H]1CO1

conformer	shape	ΔE (eV)
1	C1-O2-C3-C4 -178°; C3-C4-N5-C6 -154°; C4-N5-C7-C8 -70°; N5-C7-C8-C9 -151°	0.000
2	C1-O2-C3-C4 -153°; C3-C4-N5-C6 157°; C4-N5-C7-C8 -163°; N5-C7-C8-C9 -156°	0.027
3	C1-O2-C3-C4 -153°; C3-C4-N5-C6 17°; C4-N5-C7-C8 -76°; N5-C7-C8-C9 -153°	0.039
4	C1-O2-C3-C4 158°; C3-C4-N5-C6 9°; C4-N5-C7-C8 -76°; N5-C7-C8-C9 -153°	0.056

## Cc1ccc(/C=C(\O)C[S@](C)=O)cc1

conformer	shape	ΔE (eV)
1	C4-C5-C6-C7 2°; C6-C7-O8-H21 160°; C6-C7-C9-S10 -127°; C7-C9-S10-C11 54°; hydrogen bond O8-H···O12 1.80 Å	0.000
2	C4-C5-C6-C7 -180°; C6-C7-O8-H21 -159°; C6-C7-C9-S10 123°; C7-C9-S10-C11 170°; hydrogen bond O8-H···O12 1.86 Å	0.081
3	C4-C5-C6-C7 0°; C6-C7-O8-H21 -158°; C6-C7-C9-S10 122°; C7-C9-S10-C11 170°; hydrogen bond O8-H···O12 1.85 Å	0.081
4	C4-C5-C6-C7 1°; C6-C7-O8-H21 -160°; C6-C7-C9-S10 124°; C7-C9-S10-C11 169°; hydrogen bond O8-H···O12 1.85 Å	0.082
5	C4-C5-C6-C7 42°; C6-C7-O8-H21 6°; C6-C7-C9-S10 79°; C7-C9-S10-C11 50°	0.213

## C#Cc1ccc2ccc(C(C)(C)C)cc2n1

conformer	shape	ΔE (eV)
1	C8-C9-C10-C11 -60°	0.000
2	C8-C9-C10-C11 0°	0.037

## O=C(O)CCC(=O)COC(F)(F)F

conformer	shape	ΔE (eV)
1	O1-C2-O3-H14 1°; O1-C2-C4-C5 0°; C2-C4-C5-C6 -64°; C4-C5-C6-O7 -29°; C5-C6-C8-O9 27°	0.000
2	O1-C2-O3-H14 -1°; O1-C2-C4-C5 3°; C2-C4-C5-C6 66°; C4-C5-C6-O7 21°; C5-C6-C8-O9 -28°	0.009
3	O1-C2-O3-H14 -1°; O1-C2-C4-C5 -3°; C2-C4-C5-C6 66°; C4-C5-C6-O7 43°; C5-C6-C8-O9 -175°	0.050
4	O1-C2-O3-H14 -1°; O1-C2-C4-C5 1°; C2-C4-C5-C6 65°; C4-C5-C6-O7 41°; C5-C6-C8-O9 -172°	0.058
5	O1-C2-O3-H14 0°; O1-C2-C4-C5 0°; C2-C4-C5-C6 179°; C4-C5-C6-O7 0°; C5-C6-C8-O9 8°	0.067